Geometry (calculated, gas phase, Å, at the energy minimum)

38
C14H21NOS
H -1.311 1.426 2.874
C 1.300 1.987 2.318
C 0.173 0.281 0.727
C -1.333 -0.116 0.646
H 4.027 1.689 0.199
C 0.934 0.255 -0.598
H 2.850 -0.481 0.017
H 1.063 1.513 3.275
C 2.948 1.624 0.352
H 0.541 1.045 -1.247
C -2.105 1.185 0.887
C 2.446 0.422 -0.452
H 0.759 -0.692 -1.112
H -1.548 -0.788 1.480
H 0.281 2.401 0.491
O -1.176 -2.119 -0.630
N -2.181 -2.479 -2.712
C 0.177 1.706 1.331
H -2.793 -3.351 -4.549
H -1.482 2.963 2.023
H 2.877 0.463 -1.455
H 0.670 -0.410 1.414
C -1.786 -0.812 -0.611
S -0.723 -4.418 -1.827
H 3.440 2.078 2.403
C 2.683 1.513 1.857
C -1.228 1.911 1.897
C -1.499 -4.606 -3.357
H 1.329 3.063 2.508
C -1.438 -2.841 -1.716
H -1.499 -0.275 -1.515
H -2.869 -0.938 -0.625
H -1.385 -5.505 -3.937
C -2.214 -3.493 -3.650
H -3.124 1.008 1.230
H -2.161 1.767 -0.039
H 2.825 0.469 2.145
H 2.529 2.554 -0.043

Structure: c1csc(OC[C@@H]2CC[C@H]3CCCCC[C@@H]32)n1

38
C14H21NOS
H 2.328 -2.782 0.327
C 3.590 -1.062 0.222
H 1.425 -0.639 1.584
H -0.364 0.749 1.718
H 2.480 1.408 0.910
C 3.766 0.303 -0.435
C 0.413 0.035 -0.192
H -0.184 -0.457 -0.967
N -4.439 -0.532 0.012
H 2.079 -1.835 -1.122
H 1.039 3.151 -1.349
H 0.306 -1.788 0.896
H 3.018 2.303 -0.494
H 4.720 0.719 -0.104
H -2.257 0.781 -0.666
C 0.474 2.258 -1.079
C -5.384 -2.644 0.242
H -6.474 -0.914 -0.459
O -2.211 -0.785 0.682
C 2.257 -1.758 -0.045
H -6.106 -3.441 0.228
S -3.757 -2.911 0.750
H 1.634 0.622 -1.896
C 2.659 1.323 -0.166
C -0.546 0.916 0.654
H 3.703 -0.953 1.305
C -1.999 0.607 0.381
H 4.408 -1.708 -0.108
H -0.260 2.079 -1.868
H 0.429 2.824 1.003
C -5.550 -1.344 -0.105
C -3.442 -1.232 0.448
H 3.849 0.172 -1.519
C 1.077 -1.061 0.635
C 1.358 1.020 -0.916
C -0.237 2.375 0.267
H -1.134 2.995 0.224
H -2.669 1.204 1.000

Structure: c1csc(OC[C@@H]2CC[C@H]3CCCCC[C@H]32)n1

15
C5H5N3O2
C 0.288 -0.078 -0.599
C -0.388 -0.973 -1.542
N -1.476 -1.544 -1.199
C 1.682 1.571 0.923
H -0.623 0.937 2.992
O -1.953 -2.349 -2.229
H 2.290 2.251 1.504
O 0.192 1.376 2.733
H -2.761 -2.713 -1.861
H 0.066 -1.124 -2.515
C 0.515 1.022 1.472
N 1.406 0.469 -1.076
N 2.103 1.301 -0.300
H -1.127 -0.311 1.013
C -0.213 0.165 0.685

Structure: O/N=C/c1cc(O)cnn1